**Computed deprotonation enthalpies of CC(=O)CC(O)C=CF (isolated molecules, 298.15 K, from a machine-learned potential, ±0.5 kcal/mol)**

ion formed: atom | deprotonation enthalpy (kcal/mol)
CC(=O)[CH-]C(O)C=CF: C | 352.5
[CH2-]C(=O)CC(O)C=CF: C | 352.8
CC(=O)CC([O-])C=CF: O | 358.0